Conformers of COc1ccc(/C=C\C=C/C(C)(C)C)cc1 (computed, gas phase, atoms numbered as in the SMILES, hydrogens last, machine-learned potential, ±0.1 kcal/mol):

{"conformer": "1", "shape": "C1-O2-C3-C4 0°; C5-C6-C7-C8 -38°; C7-C8-C9-C10 172°; C9-C10-C11-C12 -174°", "relative_energy_kcal_per_mol": 0.00}
{"conformer": "2", "shape": "C1-O2-C3-C4 0°; C5-C6-C7-C8 -145°; C7-C8-C9-C10 -171°; C9-C10-C11-C12 -68°", "relative_energy_kcal_per_mol": 0.04}
{"conformer": "3", "shape": "C1-O2-C3-C4 179°; C5-C6-C7-C8 147°; C7-C8-C9-C10 164°; C9-C10-C11-C12 125°", "relative_energy_kcal_per_mol": 0.52}
{"conformer": "4", "shape": "C1-O2-C3-C4 -2°; C5-C6-C7-C8 143°; C7-C8-C9-C10 171°; C9-C10-C11-C12 0°", "relative_energy_kcal_per_mol": 0.60}